Tautomeric equilibria (computed, gas phase, 298.15 K, ±1.2 to 3 kJ/mol)

| tautomer A | tautomer B | ΔH (A to B) (kJ/mol) | ΔG (A to B) (kJ/mol) |
| --- | --- | --- | --- |
| OC(O)=C1CCC(c2ccccc2)CC1 | O=C(O)C1CCC(c2ccccc2)CC1 | -108 | -106 |
| C=C(O)C1CCCC(Cc2ccccc2)O1 | CC(=O)C1CCCC(Cc2ccccc2)O1 | -43 | -46 |
| CC(O)=C1CCCC(Cc2ccccc2)O1 | CC(=O)C1CCCC(Cc2ccccc2)O1 | -35 | -35 |
| C=Cc1cccc(CC=C(N)O)c1 | C=Cc1cccc(CCC(N)=O)c1 | -100 | -100 |
| C=Cc1cccc(CCC(=N)O)c1 | C=Cc1cccc(CCC(N)=O)c1 | -52 | -53 |
| CC(O)=CC(O)CS(C)(=O)=O | CC(=O)CC(O)CS(C)(=O)=O | -39 | -42 |
| C=C(O)CC(O)CS(C)(=O)=O | CC(=O)CC(O)CS(C)(=O)=O | -44 | -49 |
| CC(C)OC(O)=CN(C)C | CC(C)OC(=O)CN(C)C | -93 | -93 |
| OCc1ccn[nH]1 | OCc1cc[nH]n1 | -2 | -3 |
| NC1=CC=NC(=O)C1 | Nc1ccnc(O)c1 | -85 | -81 |
| NC1=CC(=O)N=CC1 | Nc1ccnc(O)c1 | -88 | -85 |
| N=C1C=C(O)N=CC1 | Nc1ccnc(O)c1 | -124 | -121 |
| N=C1C=CNC(=O)C1 | Nc1ccnc(O)c1 | -53 | -50 |
| C=CC1CC(N(C)C)=C(O)O1 | C=CC1CC(N(C)C)C(=O)O1 | -93 | -91 |
| OC=CCCF | O=CCCCF | -33 | -35 |
| ON=c1[nH]nco1 | ONc1nnco1 | -4 | -4 |
| C=C(O)C=C=CCCC | CCCC=C=CC(C)=O | -47 | -51 |
| CC(C)(C)c1ccnc(=N)[nH]1 | CC(C)(C)c1ccnc(N)n1 | -73 | -72 |
| CC(C)(C)c1cc[nH]c(=N)n1 | CC(C)(C)c1ccnc(N)n1 | -71 | -70 |